## Computed conformers of CCOC[C@@H]1CN(CC)C[C@]1(C(C)=O)C(O)O (gas phase, atoms numbered as in the SMILES, hydrogens last, ±0.1 kcal/mol)

conformer,shape,ΔE (kcal/mol)
1,C1-C2-O3-C4 178°; C2-O3-C4-C5 79°; O3-C4-C5-C6 178°; C6-N7-C8-C9 -173°; C10-C11-C12-C13 -131°; hydrogen bond O17-H···N7 1.85 Å,0.00
2,C1-C2-O3-C4 -179°; C2-O3-C4-C5 177°; O3-C4-C5-C6 -65°; C6-N7-C8-C9 -66°; C10-C11-C12-C13 -170°; hydrogen bond O16-H···N7 1.83 Å,0.53
3,C1-C2-O3-C4 -81°; C2-O3-C4-C5 178°; O3-C4-C5-C6 58°; C6-N7-C8-C9 66°; C10-C11-C12-C13 -14°; hydrogen bond O16-H···O14 1.95 Å,0.85
4,C1-C2-O3-C4 -80°; C2-O3-C4-C5 174°; O3-C4-C5-C6 -67°; C6-N7-C8-C9 -67°; C10-C11-C12-C13 -168°; hydrogen bond O16-H···N7 1.83 Å,1.65
5,C1-C2-O3-C4 -179°; C2-O3-C4-C5 177°; O3-C4-C5-C6 -65°; C6-N7-C8-C9 66°; C10-C11-C12-C13 -170°; hydrogen bond O17-H···N7 1.82 Å,2.40